**Isomers, calculated (gas phase, 298.15 K, ±3 kJ/mol)**

C11H12S

{"isomer": "C(/C=C/C1CC1)=C\\c1cccs1", "delta_h_relative_to_the_lowest_isomer_listed_kj_per_mol": 95.8}
{"isomer": "C#CCSCCc1ccccc1", "delta_h_relative_to_the_lowest_isomer_listed_kj_per_mol": 89.1}
{"isomer": "CSCC#CCc1ccccc1", "delta_h_relative_to_the_lowest_isomer_listed_kj_per_mol": 85.6}
{"isomer": "C#CCCSCc1ccccc1", "delta_h_relative_to_the_lowest_isomer_listed_kj_per_mol": 85.2}
{"isomer": "CSC=C=CCc1ccccc1", "delta_h_relative_to_the_lowest_isomer_listed_kj_per_mol": 73.9}
{"isomer": "SCC#CCCc1ccccc1", "delta_h_relative_to_the_lowest_isomer_listed_kj_per_mol": 72.9}
{"isomer": "Cc1ccc(CC=C=CS)cc1", "delta_h_relative_to_the_lowest_isomer_listed_kj_per_mol": 67.1}
{"isomer": "CSCC=C=Cc1ccccc1", "delta_h_relative_to_the_lowest_isomer_listed_kj_per_mol": 64.7}
{"isomer": "CSC=C=Cc1ccc(C)cc1", "delta_h_relative_to_the_lowest_isomer_listed_kj_per_mol": 50.5}
{"isomer": "C/C=C/C=C/C=C/c1cccs1", "delta_h_relative_to_the_lowest_isomer_listed_kj_per_mol": 39.4}
{"isomer": "C=C(C)/C=C/C=C/c1cccs1", "delta_h_relative_to_the_lowest_isomer_listed_kj_per_mol": 38.0}
{"isomer": "CS/C=C\\C=C\\c1ccccc1", "delta_h_relative_to_the_lowest_isomer_listed_kj_per_mol": 0.0}

C11H21N5O2S2

{"isomer": "O=S(=O)(N[C@H]1CC[C@H]2NCC[C@H]2N1)[C@@H]1N[C@H]2CN[C@H]2S1", "delta_h_relative_to_the_lowest_isomer_listed_kj_per_mol": 17.8}
{"isomer": "CN[C@H]1S[C@@H](NS(=O)(=O)c2cnn[nH]2)C[C@@H]1C(C)(C)C", "delta_h_relative_to_the_lowest_isomer_listed_kj_per_mol": 0.0}